Geometry of Clc1nc(Br)cc2cnncc12, C7H3BrClN3 (calculated, isolated molecules, Å, at the energy minimum):

15
Clc1nc(Br)cc2cnncc12 C7H3BrClN3
C -0.499 -0.453 0.159
C -0.630 -1.642 0.929
H -2.539 -0.280 -0.577
Br -2.591 2.154 -2.254
H -1.585 -2.149 0.986
C -1.547 0.143 -0.566
N 1.589 -1.621 1.585
C -1.248 1.290 -1.257
Cl 2.468 2.084 -0.672
N -0.037 1.874 -1.288
C 0.773 0.129 0.147
C 1.784 -0.524 0.897
H 2.788 -0.124 0.927
C 0.927 1.314 -0.614
N 0.347 -2.193 1.599

Rotational constants (GHz): 1.001, 0.372, 0.271